Geometry (computed, isolated molecules, Å, at the energy minimum)

**CS[C@@]1(Oc2nnc(CO)[nH]2)CCc2cnc(C)cc2[C@H]1Cl, C14H17ClN4O2S**

Rotational constants (GHz): 0.322, 0.176, 0.130

39
CS[C@@]1(Oc2nnc(CO)[nH]2)CCc2cnc(C)cc2[C@H]1Cl
H 1.366 -1.227 -2.401
C 1.368 -0.828 1.432
Cl 3.020 -1.451 1.736
O -0.020 0.788 0.603
C 0.025 -2.946 1.507
H -3.388 4.611 0.048
H 0.154 -2.961 2.582
C 1.402 0.459 0.588
O -4.219 3.259 -1.182
N -0.840 -3.987 -0.457
C 1.880 0.134 -0.819
H 0.952 -0.600 2.411
S 2.336 1.733 1.470
C 0.574 -1.912 0.754
C 0.401 -1.920 -0.625
N 0.191 2.626 -0.905
C -0.439 1.864 -0.057
H -2.433 1.816 0.665
H -0.952 -6.044 1.255
H 3.963 1.969 -0.303
H 0.038 -0.228 -1.858
H 2.550 3.056 -0.535
H -2.384 -5.066 1.523
C -1.302 -5.089 1.643
N -0.733 3.580 -1.333
N -1.725 2.264 0.112
C -1.857 3.344 -0.718
C -0.678 -3.963 0.875
H -0.464 -3.041 -2.236
H -2.955 4.866 -1.647
H 3.768 3.400 0.717
C -3.122 4.109 -0.881
H 1.985 1.042 -1.402
C 0.897 -0.808 -1.510
H -4.076 2.889 -2.056
C -0.312 -2.992 -1.163
H 2.859 -0.334 -0.720
H -1.065 -5.027 2.703
C 3.236 2.615 0.182

**Cc1ccc(C[C@@H](S)C#N)cc1, C10H11NS**

Rotational constants (GHz): 1.450, 0.502, 0.439

23
Cc1ccc(C[C@@H](S)C#N)cc1
C -0.051 3.597 -0.525
C 0.613 1.624 0.897
S -1.307 -2.355 2.087
H -0.218 -3.932 0.755
C -0.475 -2.891 0.562
H -1.521 -1.096 1.684
H -0.039 -0.823 -2.005
H 1.192 -0.103 2.029
H 1.257 -2.558 -0.651
H 0.799 2.307 1.716
C 0.149 -0.143 -1.185
C 0.817 -2.113 0.243
H -0.331 4.086 0.406
C 0.155 2.123 -0.322
C 0.606 -0.639 0.036
H 0.864 4.068 -0.885
H 1.502 -2.279 1.074
H -0.832 3.785 -1.260
C -1.401 -2.874 -0.572
H -0.433 1.581 -2.311
N -2.105 -2.846 -1.490
C 0.836 0.263 1.074
C -0.075 1.217 -1.357

**Cc1nc([P@@](C)CCl)[nH]c1[C@@H](N)C(=O)O, C8H13ClN3O2P**

Rotational constants (GHz): 0.980, 0.213, 0.190

28
Cc1nc([P@@](C)CCl)[nH]c1[C@@H](N)C(=O)O
C -1.105 -0.241 -3.605
H 0.063 -2.542 1.979
H -1.226 -1.267 -3.267
O 0.266 3.257 1.345
C -0.217 0.404 0.972
N 0.249 0.336 3.415
C 0.090 0.094 -1.192
C -0.803 -2.073 1.510
H 1.728 -0.900 -4.400
C 0.359 2.494 2.273
H -1.967 0.351 -3.312
H -1.292 -2.825 0.895
C -0.305 1.105 2.296
N -0.215 -1.098 -0.702
H 1.232 -1.801 -2.941
C 1.603 -0.850 -3.319
O 1.004 2.795 3.390
H -1.352 1.317 2.533
N 0.095 1.029 -0.207
P 0.441 0.511 -2.928
H 0.981 -0.279 3.085
H -0.455 -0.241 3.850
H -1.496 -1.775 2.296
H 0.949 1.983 3.939
H 2.570 -0.632 -2.868
H 0.260 2.021 -0.291
Cl -1.041 -0.250 -5.390
C -0.416 -0.921 0.642

**N#CC/C=C\OCC(F)F, C6H7F2NO**

Rotational constants (GHz): 4.764, 0.450, 0.432

17
N#CC/C=C\OCC(F)F
O 0.132 0.303 -0.628
H -2.185 0.239 2.130
H 0.328 -0.289 2.626
F 1.091 -1.673 -3.441
H 1.494 -0.733 0.558
H 0.731 0.675 -2.521
H -0.641 -1.458 -2.471
H 1.957 -0.136 -1.525
C -1.267 2.035 2.620
N -1.176 2.953 3.316
C 0.892 -0.079 -1.754
C 0.431 -1.415 -2.286
C -0.087 0.085 1.703
C -1.372 0.860 1.750
C 0.576 -0.162 0.576
F 0.746 -2.398 -1.405
H -1.649 1.192 0.752